Conformers (computed, gas phase, atoms numbered as in the SMILES, hydrogens last, machine-learned potential, ±0.4 kJ/mol):

CS(=O)(=O)N1CCC(Cc2ccccc2)CC1:

conformer	shape	ΔE (kJ/mol)
1	C1-S2-N5-C6 70°; C7-C8-C9-C10 -64°; C8-C9-C10-C11 -75°; S2 on N5 equatorial; C9 on C8 equatorial	0.00
2	C1-S2-N5-C6 70°; C7-C8-C9-C10 62°; C8-C9-C10-C11 -90°; S2 on N5 equatorial; C9 on C8 equatorial	4.22
3	C1-S2-N5-C6 -83°; C7-C8-C9-C10 -59°; C8-C9-C10-C11 -72°; S2 on N5 equatorial; C9 on C8 equatorial	6.50
4	C1-S2-N5-C6 -83°; C7-C8-C9-C10 -174°; C8-C9-C10-C11 -103°; S2 on N5 equatorial; C9 on C8 equatorial	6.76
5	C1-S2-N5-C6 -142°; C7-C8-C9-C10 62°; C8-C9-C10-C11 -90°; S2 on N5 equatorial; C9 on C8 equatorial	9.62

NC[C@H]1C[C@H](N)[C@H]2O[C@H](/N=N/c3cccs3)C[C@H]2[C@H]1O:

conformer	shape	ΔE (kJ/mol)
1	H21-N1-C2-C3 -52°; N1-C2-C3-C4 179°; C4-C5-N6-H29 64°; O8-C9-N10-N11 135°; N10-N11-C12-C13 180°; C2 on C3 equatorial; N6 on C5 axial; O8 on C7 axial; C17 on C18 equatorial; O20 on C19 axial; hydrogen bond O20-H···O8 2.13 Å	0.00
2	H21-N1-C2-C3 81°; N1-C2-C3-C4 -177°; C4-C5-N6-H29 -64°; O8-C9-N10-N11 -9°; N10-N11-C12-C13 -179°; C2 on C3 equatorial; N6 on C5 axial; O8 on C7 axial; C17 on C18 equatorial; O20 on C19 axial; hydrogen bond O20-H···O8 2.17 Å	1.53
3	H21-N1-C2-C3 175°; N1-C2-C3-C4 164°; C4-C5-N6-H29 59°; O8-C9-N10-N11 132°; N10-N11-C12-C13 -2°; hydrogen bond O20-H···N1 1.94 Å	17.40
4	H21-N1-C2-C3 174°; N1-C2-C3-C4 165°; C4-C5-N6-H29 -70°; O8-C9-N10-N11 131°; N10-N11-C12-C13 -1°; hydrogen bond O20-H···N1 1.91 Å	20.51
5	H21-N1-C2-C3 167°; N1-C2-C3-C4 66°; C4-C5-N6-H29 169°; O8-C9-N10-N11 134°; N10-N11-C12-C13 -1°; C2 on C3 equatorial; N6 on C5 axial; O8 on C7 axial; C17 on C18 equatorial; O20 on C19 axial	22.57

NC[C@H]1C[C@@H](N)[C@H]2O[C@H](/N=N/c3cccs3)C[C@H]2[C@H]1O:

conformer	shape	ΔE (kJ/mol)
1	H21-N1-C2-C3 71°; N1-C2-C3-C4 -60°; C4-C5-N6-H29 73°; O8-C9-N10-N11 129°; N10-N11-C12-C13 -3°; C2 on C3 equatorial; N6 on C5 equatorial; O8 on C7 axial; C17 on C18 equatorial; O20 on C19 axial; hydrogen bond O20-H···N1 1.91 Å	0.00
2	H21-N1-C2-C3 -43°; N1-C2-C3-C4 -62°; C4-C5-N6-H29 -67°; O8-C9-N10-N11 134°; N10-N11-C12-C13 1°; hydrogen bond N1-H···O20 2.24 Å; hydrogen bond O20-H···N6 1.83 Å	6.39
3	H21-N1-C2-C3 -52°; N1-C2-C3-C4 179°; C4-C5-N6-H29 70°; O8-C9-N10-N11 -10°; N10-N11-C12-C13 -2°; C2 on C3 equatorial; N6 on C5 equatorial; O8 on C7 axial; C17 on C18 equatorial; O20 on C19 axial; hydrogen bond O20-H···O8 2.18 Å	12.56
4	H21-N1-C2-C3 -63°; N1-C2-C3-C4 -160°; C4-C5-N6-H29 70°; O8-C9-N10-N11 -14°; N10-N11-C12-C13 -1°; C2 on C3 equatorial; N6 on C5 equatorial; O8 on C7 axial; C17 on C18 equatorial; O20 on C19 axial	13.80
5	H21-N1-C2-C3 170°; N1-C2-C3-C4 64°; C4-C5-N6-H29 72°; O8-C9-N10-N11 -12°; N10-N11-C12-C13 -4°; C2 on C3 equatorial; N6 on C5 equatorial; O8 on C7 axial; C17 on C18 equatorial; O20 on C19 axial; hydrogen bond O20-H···O8 2.14 Å	14.38

CC(=O)NC(=O)C(=O)c1ccc([N+](=O)[O-])cc1:

conformer	shape	ΔE (kJ/mol)
1	C1-C2-N4-C5 2°; C2-N4-C5-O6 0°; N4-C5-C7-O8 -10°; C5-C7-C9-C10 162°; C11-C12-N13-O14 0°	0.00
2	C1-C2-N4-C5 -176°; C2-N4-C5-O6 -167°; N4-C5-C7-O8 75°; C5-C7-C9-C10 -1°; C11-C12-N13-O14 180°	12.95
3	C1-C2-N4-C5 -174°; C2-N4-C5-O6 -166°; N4-C5-C7-O8 73°; C5-C7-C9-C10 -179°; C11-C12-N13-O14 0°	13.02